Computed reaction enthalpies from bond strengths (gas phase, 298.15 K, bond dissociation enthalpies in kJ/mol, ±2 kJ/mol):

NC(=O)CCc1cccc(C=O)c1 + S -> O=Cc1cccc(CCS)c1 + NC=O
Broken: C-C in NC(=O)CCc1cccc(C=O)c1 372.4, S-H in S 380.5
Formed: C-S in O=Cc1cccc(CCS)c1 317.3, C-H in NC=O 392.6
ΔH = 752.9 - 709.9 = 43.0 kJ/mol